Conformers of CC(C)(C)/C=C\c1ccncc1, calculated (isolated molecules, atoms numbered as in the SMILES, hydrogens last, ±0.004 eV):

conformer: shape | relative energy (eV)
1: C1-C2-C5-C6 99°; C5-C6-C7-C8 -70° | 0.000
2: C1-C2-C5-C6 -139°; C5-C6-C7-C8 -77° | 0.001
3: C1-C2-C5-C6 -58°; C5-C6-C7-C8 -7° | 0.100